Calculated conformers of C[C@@H]1[C@H]([C@@H](C)C[C@H](C(=O)O[C@@H](C)CN)c2cc[nH]n2)CC[C@@]1(Cl)Br (isolated molecules, atoms numbered as in the SMILES, hydrogens last, ±0.1 kcal/mol):

conformer: shape, ΔE (kcal/mol)
1: C2-C3-C4-C5 60°; C3-C4-C6-C7 180°; C4-C6-C7-C8 -51°; C6-C7-C8-O9 127°; C7-C8-O10-C11 -177°, 0.00
2: C2-C3-C4-C5 60°; C3-C4-C6-C7 173°; C4-C6-C7-C8 -52°; C6-C7-C8-O9 125°; C7-C8-O10-C11 -179°, 0.38
3: C2-C3-C4-C5 58°; C3-C4-C6-C7 -79°; C4-C6-C7-C8 -169°; C6-C7-C8-O9 124°; C7-C8-O10-C11 -178°, 1.24
4: C2-C3-C4-C5 58°; C3-C4-C6-C7 174°; C4-C6-C7-C8 -158°; C6-C7-C8-O9 -25°; C7-C8-O10-C11 168°, 1.61
5: C2-C3-C4-C5 59°; C3-C4-C6-C7 141°; C4-C6-C7-C8 -178°; C6-C7-C8-O9 -29°; C7-C8-O10-C11 173°, 1.84